Reaction enthalpies from bond strengths (computed, isolated molecules, 298.15 K, bond dissociation enthalpies in kJ/mol, machine-learned potential, ±2 kJ/mol)

CCC(=O)C(=O)CO + hydrogen bromide, Br -> bromoethane, CCBr + O=CC(=O)CO; broken C-C in CCC(=O)C(=O)CO 357.2, Br-H in hydrogen bromide, Br 364.7; formed C-Br in bromoethane, CCBr 296.5, C-H in O=CC(=O)CO 373.2; ΔH 721.9 - 669.7 = 52.2 kJ/mol